Bond strengths of N#CCC1CC1=O (calculated, gas phase, 298.15 K, some bonds left out, ±0.019 eV)

bond	radicals formed	bond dissociation enthalpy (eV)
C-H	N#C[CH]C1CC1=O + hydrogen atom, [H]	3.874
C-C	[C]#N + [CH2]C1CC1=O	5.025